**Calculated geometry (isolated molecules, Å, at the energy minimum)**

30
C14H12F3N
C 4.411 0.243 1.802
F -4.437 -0.898 -0.424
H 4.412 1.968 0.524
F -3.707 -0.421 -2.393
H -2.296 1.709 -2.699
H -2.644 3.148 -2.035
H -1.560 -2.976 -0.748
C 2.571 0.883 0.383
H 1.834 -1.935 2.107
C -2.544 1.625 -0.678
C 3.851 1.113 0.873
H -2.386 2.313 0.153
C 0.472 -0.465 0.287
H -0.088 1.605 0.289
C -1.687 0.405 -0.444
C -2.094 -0.900 -0.738
H 5.406 0.423 2.184
C -1.236 -1.974 -0.511
F -3.616 -2.443 -1.669
C -3.459 -1.169 -1.302
C 3.683 -0.859 2.238
C 0.034 -1.760 -0.000
H 2.149 1.552 -0.355
C -0.403 0.596 0.059
N -2.105 2.302 -1.901
H -3.602 1.360 -0.678
H 0.699 -2.599 0.150
C 2.404 -1.090 1.747
H 4.107 -1.534 2.967
C 1.832 -0.222 0.813

Structure: NCc1cc(-c2ccccc2)ccc1C(F)(F)F